Enthalpies of homolysis (calculated, isolated molecules, 298.15 K, some bonds left out, ±0.6 kcal/mol):

c1nsnc1Cc1nnnc2c1CCCCCC2

bond  radicals formed                                     enthalpy of homolysis (kcal/mol)
C-C   [c]1cnsn1 + [CH2]c1nnnc2c1CCCCCC2                   96.3
C-C   [CH2]c1cnsn1 + [c]1nnnc2c1CCCCCC2                   89.7
C-H   [c]1nsnc1Cc1nnnc2c1CCCCCC2 + hydrogen atom, [H]     113.8
C-H   [CH](c1cnsn1)c1nnnc2c1CCCCCC2 + hydrogen atom, [H]  88.0
C-H   [CH]1CCCCCc2nnnc(Cc3cnsn3)c21 + hydrogen atom, [H]  91.7
C-H   [CH]1CCCCc2nnnc(Cc3cnsn3)c2C1 + hydrogen atom, [H]  98.1
C-H   [CH]1CCCc2nnnc(Cc3cnsn3)c2CC1 + hydrogen atom, [H]  96.1
C-H   [CH]1CCCc2c(nnnc2Cc2cnsn2)CC1 + hydrogen atom, [H]  96.0
C-H   [CH]1CCCCc2c(nnnc2Cc2cnsn2)C1 + hydrogen atom, [H]  98.7
C-H   [CH]1CCCCCc2c1nnnc2Cc1cnsn1 + hydrogen atom, [H]    90.3

C#CC(O)C(=O)OCCl

bond  radicals formed                            enthalpy of homolysis (kcal/mol)
C-C   [C]#C + O=C([CH]O)OCCl                     104.4
C-O   C#C[CH]C(=O)OCCl + hydroxyl radical, [OH]  79.3
C-C   C#C[CH]O + O=[C]OCCl                       75.7
C-O   C#CC(O)[C]=O + [O]CCl                      97.0
C-Cl  C#CC(O)C(=O)O[CH2] + chlorine atom, [Cl]   82.2
C-H   [C]#CC(O)C(=O)OCCl + hydrogen atom, [H]    133.6
C-H   C#C[C](O)C(=O)OCCl + hydrogen atom, [H]    75.0
O-H   C#CC([O])C(=O)OCCl + hydrogen atom, [H]    111.2
C-H   C#CC(O)C(=O)O[CH]Cl + hydrogen atom, [H]   99.0

Nc1cccc2cc(C(F)(F)F)[nH]c12

bond  radicals formed                                      enthalpy of homolysis (kcal/mol)
C-N   amino radical, [NH2] + FC(F)(F)c1cc2ccc[c]c2[nH]1    104.4
C-C   Nc1cccc2c[c][nH]c12 + F[C](F)F                       116.2
C-F   Nc1cccc2cc([C](F)F)[nH]c12 + fluorine atom, [F]      118.6
N-H   [NH]c1cccc2cc(C(F)(F)F)[nH]c12 + hydrogen atom, [H]  85.0
C-H   Nc1[c]ccc2cc(C(F)(F)F)[nH]c12 + hydrogen atom, [H]   113.6
C-H   Nc1c[c]cc2cc(C(F)(F)F)[nH]c12 + hydrogen atom, [H]   113.0
C-H   Nc1cc[c]c2cc(C(F)(F)F)[nH]c12 + hydrogen atom, [H]   114.2
C-H   Nc1cccc2[c]c(C(F)(F)F)[nH]c12 + hydrogen atom, [H]   120.7
N-H   Nc1cccc2c1[N]C(C(F)(F)F)=C2 + hydrogen atom, [H]     84.9